Bonds broken and formed, calculated (isolated molecules, 298.15 K, bond dissociation enthalpies in kJ/mol, machine-learned potential, ±2 kJ/mol)

CC(C)C(O)(O)CCN + C → CCCC(O)(O)C(C)C + N: ΔH -9.5 kJ/mol
  broken: C-N in CC(C)C(O)(O)CCN 372.0, C-H in C 438.0
  formed: C-C in CCCC(O)(O)C(C)C 370.9, N-H in N 448.6

CC(C)CC(O)(O)CCO + F → CC(C)CC(O)(O)CF + CO: ΔH 71.2 kJ/mol
  broken: C-C in CC(C)CC(O)(O)CCO 375.1, F-H in F 570.3
  formed: C-F in CC(C)CC(O)(O)CF 472.6, C-H in CO 401.6

CC(N)(O)O + O → OO + CC(N)O: ΔH 318.1 kJ/mol
  broken: O-C in CC(N)(O)O 423.4, O-H in O 496.4
  formed: O-O in OO 209.5, C-H in CC(N)O 392.2